Relaxed molecules: calculated positions (nm); atoms in the order of the SMILES, hydrogens last

# C#C/C=C/C=C\C=C\F

atom x y z
C1 0.2944 0.2255 0.2282
C2 0.1908 0.2092 0.1680
C3 0.0684 0.1932 0.0979
C4 0.0305 0.0770 0.0407
C5 -0.0944 0.0628 -0.0303
C6 -0.1389 -0.0500 -0.0899
C7 -0.0699 -0.1771 -0.0934
C8 -0.1231 -0.2824 -0.1551
F9 -0.0600 -0.4004 -0.1590
H10 0.3856 0.2388 0.2807
H11 0.0038 0.2798 0.0912
H12 0.0966 -0.0083 0.0487
H13 -0.1569 0.1511 -0.0355
H14 -0.2350 -0.0463 -0.1398
H15 0.0265 -0.1889 -0.0459
H16 -0.2183 -0.2841 -0.2062

Double bonds: C3=C4, C5=C6, C7=C8
Triple bond: C1#C2

# C=C(C)[C@H]1N[C@@H]1Oc1ccccc1

atom x y z
C1 -0.3400 -0.1718 0.0425
C2 -0.2207 -0.2226 0.0115
C3 -0.1771 -0.3609 0.0493
C4 -0.1189 -0.1428 -0.0616
N5 -0.1457 0.0012 -0.0825
C6 -0.0384 -0.0404 0.0068
O7 0.0932 -0.0266 -0.0352
C8 0.1484 0.0981 -0.0180
C9 0.2850 0.1080 -0.0428
C10 0.3485 0.2304 -0.0283
C11 0.2766 0.3430 0.0111
C12 0.1404 0.3319 0.0350
C13 0.0749 0.2097 0.0203
H14 -0.4122 -0.2301 0.0979
H15 -0.3661 -0.0712 0.0131
H16 -0.2553 -0.4131 0.1039
H17 -0.0875 -0.3573 0.1115
H18 -0.1519 -0.4193 -0.0395
H19 -0.0660 -0.1944 -0.1410
H20 -0.1046 0.0299 -0.1706
H21 -0.0547 -0.0185 0.1117
H22 0.3392 0.0194 -0.0727
H23 0.4546 0.2378 -0.0475
H24 0.3264 0.4382 0.0227
H25 0.0834 0.4187 0.0651
H26 -0.0316 0.2028 0.0372

Double bond: C1=C2
Aromatic bonds: C8:C9, C8:C13, C9:C10, C10:C11, C11:C12, C12:C13